Computed reaction enthalpies from bond strengths (isolated molecules, 298.15 K, bond dissociation enthalpies in kJ/mol, machine-learned potential, ±2 kJ/mol)

C#CCC=CC(OC=C)OC(F)(F)F + hydrogen chloride (Cl) → C#CC(Cl)C=CC(OC=C)OC(F)(F)F + hydrogen ([H][H]); broken C-H in C#CCC=CC(OC=C)OC(F)(F)F 332, Cl-H in hydrogen chloride (Cl) 431; formed C-Cl in C#CC(Cl)C=CC(OC=C)OC(F)(F)F 247, H-H in hydrogen ([H][H]) 435; ΔH 763 - 682 = 81 kJ/mol

CCc1cccnc1CC + chlorine (ClCl) → hydrogen chloride (Cl) + CCc1ncccc1C(C)Cl; broken H-C in CCc1cccnc1CC 366, Cl-Cl in chlorine (ClCl) 242; formed H-Cl in hydrogen chloride (Cl) 431, C-Cl in CCc1ncccc1C(C)Cl 301; ΔH 608 - 732 = -124 kJ/mol